**Conformers (computed, isolated molecules, atoms numbered as in the SMILES, hydrogens last, machine-learned potential, ±0.004 eV)**

C#CC[C@H]1C(=O)OC[C@H]1Br

conformer	shape	energy above the lowest (eV)
1	C2-C3-C4-C5 178°	0.000
2	C2-C3-C4-C5 -56°	0.078
3	C2-C3-C4-C5 80°	0.111
4	C2-C3-C4-C5 161°	0.151
5	C2-C3-C4-C5 -45°	0.214

C#CC[C@H]1C(=O)OC[C@@H]1Br

conformer	shape	energy above the lowest (eV)
1	C2-C3-C4-C5 -66°	0.000
2	C2-C3-C4-C5 -178°	0.070
3	C2-C3-C4-C5 -64°	0.070
4	C2-C3-C4-C5 176°	0.070
5	C2-C3-C4-C5 77°	0.113